Calculated electron affinities of radicals (gas phase, 298.15 K, from a machine-learned potential, ±0.5 kcal/mol)

radical,anion,electron affinity (kcal/mol)
[CH2]S(=O)PCF,[CH2-]S(=O)PCF,48.4
CS[CH]C(=O)C=CCBr,CS[CH-]C(=O)C=CCBr,52.0
[CH2]C(=O)NC1CC(=O)N(C#N)C1,[CH2-]C(=O)NC1CC(=O)N(C#N)C1,53.7
CC(=O)NC1[CH]C(=O)N(C#N)C1,CC(=O)NC1[CH-]C(=O)N(C#N)C1,66.8
CC(=O)[N]C1CC(=O)N(C#N)C1,CC(=O)[N-]C1CC(=O)N(C#N)C1,83.4